**Conformers, calculated (gas phase, atoms numbered as in the SMILES, hydrogens last, ±0.1 kcal/mol)**

**C1CC[C@@H]2CC[C@@H]3CSCC[C@@H]3C[C@H]2OC1**

conformer: shape | ΔE (kcal/mol)
1: C6 on C7 equatorial; C13 on C12 axial | 0.00
2: C6 on C7 axial; C13 on C12 equatorial | 1.46
3: differs in other angles | 4.09
4: differs in other angles | 4.68
5: differs in other angles | 5.98

**C1CC[C@@H]2CC[C@@H]3CSCC[C@H]3C[C@@H]2OC1**

1: C6 on C7 equatorial; C13 on C12 equatorial | 0.00
2: differs in other angles | 3.11
3: differs in other angles | 4.11
4: C6 on C7 equatorial; C13 on C12 equatorial | 4.36
5: differs in other angles | 5.90

**C1CC[C@@H]2CC[C@H]3NCCC[C@@H]3CC[C@H]2C1**

1: C5 on C4 equatorial; C14 on C15 equatorial; C6 on C7 equatorial; C13 on C12 equatorial | 0.00
2: C5 on C4 equatorial; C14 on C15 equatorial; C6 on C7 equatorial; C13 on C12 equatorial | 0.36
3: differs in other angles | 5.18

**C1CC[C@@H]2CC[C@H]3NCCC[C@H]3CC[C@H]2C1**

1: C5 on C4 equatorial; C14 on C15 equatorial; C6 on C7 equatorial; C13 on C12 axial | 0.00
2: differs in other angles | 3.05
3: differs in other angles | 3.32
4: differs in other angles | 3.77
5: differs in other angles | 7.43